**Calculated bonds broken and formed (isolated molecules, 298.15 K, bond dissociation enthalpies in kcal/mol, machine-learned potential, ±0.7 kcal/mol)**

COC(=O)c1ccc2ccc(NC(C)=O)cc2n1 + chlorine (ClCl) → COC(=O)Cl + CC(=O)Nc1ccc2ccc(Cl)nc2c1
Broken: C-C in COC(=O)c1ccc2ccc(NC(C)=O)cc2n1 99.1, Cl-Cl in chlorine (ClCl) 57.8
Formed: C-Cl in COC(=O)Cl 86.0, C-Cl in CC(=O)Nc1ccc2ccc(Cl)nc2c1 92.5
ΔH = 156.9 - 178.5 = -21.6 kcal/mol

COC(=O)c1ccc2ccc(NC(C)=O)nc2c1 + hydrogen ([H][H]) → COC(=O)c1ccc2ccc(N)nc2c1 + acetaldehyde (CC=O)
Broken: N-C in COC(=O)c1ccc2ccc(NC(C)=O)nc2c1 87.5, H-H in hydrogen ([H][H]) 104.1
Formed: N-H in COC(=O)c1ccc2ccc(N)nc2c1 96.0, C-H in acetaldehyde (CC=O) 89.1
ΔH = 191.6 - 185.1 = 6.5 kcal/mol

COC(=O)c1ccc2ccc(OC(C)=O)nc2c1 + chlorine (ClCl) → CC(=O)OCl + COC(=O)c1ccc2ccc(Cl)nc2c1
Broken: O-C in COC(=O)c1ccc2ccc(OC(C)=O)nc2c1 97.9, Cl-Cl in chlorine (ClCl) 57.8
Formed: O-Cl in CC(=O)OCl 47.0, C-Cl in COC(=O)c1ccc2ccc(Cl)nc2c1 92.4
ΔH = 155.7 - 139.4 = 16.3 kcal/mol